Calculated geometry and vibrations (isolated molecules, Å, at the energy minimum)

COC(=O)NNc1n[nH]cc1C(=O)O, C6H8N4O4:

Harmonic vibrations (cm^-1): 33, 50, 73, 93, 124, 138, 162, 184, 224, 266, 306, 357, 388, 435, 506, 515, 528, 572, 613, 649, 656, 699, 719, 754, 792, 795, 856, 862, 952, 991, 1067, 1079, 1092, 1187, 1190, 1223, 1236, 1261, 1292, 1312, 1390, 1424, 1472, 1497, 1500, 1511, 1513, 1531, 1592, 1624, 1783, 1817, 3066, 3149, 3179, 3278, 3578, 3628, 3691, 3779
Zero-point energy: 103.3 kcal/mol
Entropy at 298.15 K (vibrations below 60 cm^-1 counted as 60): 479.6 J/(mol K)
Rotational constants (GHz): 1.382, 0.403, 0.355

22
COC(=O)NNc1n[nH]cc1C(=O)O C6H8N4O4
H -4.68 -1.37 0.23
C 1.21 1.60 -0.09
N -0.43 0.45 -1.36
O 0.57 1.62 0.93
H 2.50 3.37 1.33
N 0.69 -1.40 -0.41
C -2.93 -0.94 -0.24
H -1.27 0.99 -1.22
C -1.06 -2.57 0.40
O 2.49 1.99 -0.21
C -1.57 -1.42 -0.17
H 4.07 2.77 0.75
H 3.03 1.74 1.77
C -0.42 -0.74 -0.65
N 0.27 -2.52 0.24
O -3.82 -1.79 0.31
H 0.95 -3.18 0.55
H 1.42 0.95 -2.00
H -1.55 -3.39 0.90
N 0.73 1.21 -1.32
O -3.26 0.12 -0.73
C 3.05 2.50 1.00

COC(=O)NNc1nnn[nH]1, C3H6N6O2:

Harmonic vibrations (cm^-1): 43, 63, 70, 125, 154, 218, 260, 295, 346, 391, 521, 581, 600, 656, 718, 744, 770, 791, 852, 986, 997, 1035, 1062, 1076, 1123, 1190, 1224, 1240, 1276, 1298, 1379, 1439, 1472, 1498, 1508, 1515, 1561, 1644, 1822, 3073, 3160, 3190, 3533, 3613, 3686
Zero-point energy: 78.3 kcal/mol
Entropy at 298.15 K (vibrations below 60 cm^-1 counted as 60): 422.4 J/(mol K)
Rotational constants (GHz): 3.289, 0.554, 0.545

17
COC(=O)NNc1nnn[nH]1 C3H6N6O2
N -2.96 -0.34 -1.30
H 3.99 0.21 1.05
H -0.11 -0.61 1.92
N -1.34 -0.95 0.35
C -2.09 -0.04 -0.37
H 3.23 0.58 -0.52
H -1.13 -1.77 -0.21
N -3.51 0.86 -1.67
C 0.97 -0.44 0.20
O 1.02 -0.69 -0.97
H -1.54 1.84 0.46
O 2.00 -0.14 0.99
C 3.27 -0.12 0.31
N -3.01 1.83 -1.00
N -0.20 -0.40 0.94
N -2.10 1.28 -0.16
H 3.51 -1.11 -0.05

COC(=O)NS(=O)(=O)/C(=C/[C@H]1CCCSC1)c1noc(O)n1, C11H15N3O6S2:

Harmonic vibrations (cm^-1): 22, 23, 35, 43, 56, 63, 84, 102, 120, 138, 142, 159, 171, 189, 197, 237, 243, 289, 300, 308, 351, 363, 368, 378, 382, 386, 419, 446, 464, 496, 540, 550, 589, 638, 643, 689, 728, 744, 757, 778, 786, 794, 805, 844, 867, 883, 918, 926, 947, 949, 970, 978, 1017, 1043, 1067, 1077, 1104, 1105, 1111, 1138, 1189, 1196, 1214, 1219, 1226, 1250, 1260, 1269, 1299, 1316, 1326, 1334, 1379, 1391, 1400, 1401, 1414, 1456, 1460, 1466, 1470, 1485, 1492, 1498, 1501, 1511, 1542, 1692, 1703, 1815, 3031, 3034, 3039, 3042, 3064, 3070, 3077, 3090, 3110, 3123, 3155, 3172, 3187, 3608, 3812
Zero-point energy: 175.5 kcal/mol
Entropy at 298.15 K (vibrations below 60 cm^-1 counted as 60): 646.3 J/(mol K)
Rotational constants (GHz): 0.308, 0.172, 0.151

37
COC(=O)NS(=O)(=O)/C(=C/[C@H]1CCCSC1)c1noc(O)n1 C11H15N3O6S2
C -1.81 2.92 -2.48
C -1.40 1.17 -0.46
O 3.09 -2.21 0.14
O -0.77 -2.51 -3.68
O 3.26 -0.24 1.65
N 0.32 -1.16 -2.14
H -1.40 0.37 -1.20
C 0.83 -1.59 3.05
C 0.42 -1.33 -0.78
H 1.55 -3.10 1.86
H 0.60 1.49 -2.35
H -0.11 2.63 0.37
N 1.70 -2.14 2.12
S -2.63 2.40 -0.96
H -1.80 2.08 -3.19
C 1.01 0.87 0.30
H -1.75 0.76 0.49
C -0.73 -2.12 4.68
S 2.49 -1.23 0.99
H -0.43 4.27 -1.56
O 0.67 -0.41 3.24
H 1.52 2.73 -1.50
H -1.50 -1.51 4.22
H -1.16 -3.02 5.11
C -0.39 3.41 -2.23
C -0.01 1.79 -0.31
H 1.72 1.34 0.98
C 0.51 2.33 -1.65
O -0.73 -2.99 -1.46
H -1.28 -3.33 -3.64
H -2.43 3.71 -2.90
C -0.38 -2.19 -2.47
H -0.22 -1.54 5.44
N -0.17 -2.39 -0.30
C 1.19 -0.44 0.10
H 0.04 3.76 -3.18
O 0.20 -2.57 3.69